**Geometry of NCCC(=O)OCc1ccc(N)cc1, C10H14N2O2, calculated (isolated molecules, Å, at the energy minimum)**

Rotational constants (GHz): 1.626, 0.296, 0.280

28
NCCC(=O)OCc1ccc(N)cc1 C10H14N2O2
N -3.9465 -2.4471 -0.2414
C -2.6250 -2.9383 0.1400
C -1.5752 -2.4073 -0.8164
C -1.4334 -0.9108 -0.7364
O -2.0037 -0.2015 0.0584
O -0.5805 -0.4565 -1.6646
C -0.3141 0.9675 -1.6340
C 0.7577 1.3085 -0.6474
C 2.1016 1.1737 -0.9934
C 3.1091 1.4631 -0.0858
C 2.7918 1.9002 1.2023
N 3.8005 2.2527 2.0996
C 1.4476 2.0414 1.5529
C 0.4464 1.7452 0.6393
H -4.6615 -2.9194 0.2938
H -4.0079 -1.4639 -0.0101
H -2.3415 -2.6724 1.1634
H -2.6331 -4.0257 0.0718
H -1.8242 -2.6711 -1.8441
H -0.5947 -2.8356 -0.6004
H -1.2407 1.4902 -1.4108
H 0.0028 1.1933 -2.6485
H 2.3641 0.8377 -1.9887
H 4.1471 1.3597 -0.3745
H 3.5337 2.1936 3.0680
H 4.6817 1.7970 1.9329
H 1.1890 2.3859 2.5459
H -0.5911 1.8399 0.9285